Distorted molecules, calculated positions (Å), relaxed positions (Å), forces (eV/Å, ±0.009) and work on the way back, half of force times distance (eV). Atoms in the order of the SMILES, hydrogens last

## CN(C)[C@@H]1C=C[C@H](CC(=O)O)C=C1

atom x y z x0 y0 z0 Fx Fy Fz work
C1 1.145 1.566 1.430 1.116 1.535 1.362 -2.228 -4.049 -3.977 0.230
N2 -0.157 1.344 2.001 -0.191 1.426 1.989 0.527 3.497 1.504 0.125
C3 -0.740 2.722 2.183 -0.820 2.730 2.082 -6.355 -3.408 -5.021 0.494
C4 -0.950 0.368 1.322 -1.059 0.429 1.339 -7.785 9.630 -0.595 0.713
C5 -0.599 -0.883 1.545 -0.523 -0.943 1.607 4.747 -8.937 2.720 0.533
C6 -0.125 -1.749 0.570 -0.223 -1.826 0.654 -0.684 -2.764 5.805 0.384
C7 -0.396 -1.539 -0.791 -0.370 -1.558 -0.813 1.936 0.443 -2.994 0.054
C8 0.986 -1.676 -1.626 0.993 -1.697 -1.499 0.076 -0.558 6.109 0.394
C9 0.929 -1.654 -3.046 0.900 -1.719 -2.999 7.701 -0.544 5.723 0.041
O10 -0.009 -1.704 -3.639 -0.107 -1.859 -3.644 -8.479 -0.206 -6.513 0.448
O11 2.187 -1.660 -3.499 2.114 -1.584 -3.572 -1.519 0.195 -6.279 0.292
C12 -0.973 -0.199 -1.002 -0.976 -0.213 -1.084 -2.860 1.979 -5.172 0.202
C13 -1.410 0.799 -0.197 -1.281 0.666 -0.130 5.421 -9.141 3.674 1.081
H14 1.075 1.966 0.377 1.073 1.972 0.354 0.141 0.549 0.964 -0.010
H15 1.423 0.505 1.186 1.574 0.550 1.290 1.160 0.990 0.737 0.148
H16 1.670 2.104 2.100 1.752 2.165 1.981 2.393 1.508 1.714 0.042
H17 -0.242 3.446 2.699 -0.198 3.382 2.693 1.765 1.350 1.432 -0.009
H18 -1.869 2.562 2.563 -1.792 2.634 2.564 2.588 0.515 -0.289 0.118
H19 -1.066 3.202 0.973 -0.960 3.218 1.107 1.312 -0.972 3.224 0.278
H20 -2.018 0.520 1.916 -2.021 0.521 1.853 1.991 -0.396 -1.083 0.031
H21 -0.402 -1.193 2.765 -0.369 -1.193 2.649 -0.647 0.898 -3.701 0.204
H22 0.162 -2.869 0.946 0.166 -2.799 0.933 -0.453 2.852 -1.013 0.105
H23 -0.986 -2.351 -1.209 -1.021 -2.321 -1.252 -0.587 0.172 -0.053 0.014
H24 1.671 -0.945 -1.214 1.663 -0.890 -1.201 -0.042 0.941 -0.363 0.024
H25 1.544 -2.529 -1.089 1.479 -2.630 -1.202 -0.977 0.326 -1.659 0.109
H26 1.824 -1.668 -4.597 1.970 -1.638 -4.525 2.390 0.000 3.935 0.316
H27 -1.262 -0.064 -2.188 -1.168 0.027 -2.123 0.838 -0.188 2.816 0.122
H28 -1.760 1.629 -0.523 -1.718 1.617 -0.414 -2.368 5.316 -1.648 -0.171

Sum of the work: 6.313 eV. Energy above the relaxed shape: 6.536 eV

## COC[C@H]1C[C@@H]1c1ccccc1

atom x y z x0 y0 z0 Fx Fy Fz work
C1 -2.629 3.249 0.309 -2.612 3.224 0.323 1.667 -1.354 -0.671 0.026
O2 -1.500 2.317 0.170 -1.541 2.316 0.214 -1.291 0.388 1.262 0.054
C3 -1.402 1.540 1.387 -1.407 1.535 1.384 -0.042 -0.486 -1.283 0.003
C4 -0.240 0.608 1.251 -0.242 0.618 1.223 0.248 1.112 -0.789 0.016
C5 -0.264 -0.673 1.949 -0.241 -0.704 1.941 3.513 -0.890 -0.514 0.056
C6 -0.414 -0.669 0.458 -0.420 -0.655 0.449 -0.565 0.641 0.185 0.005
C7 0.655 -1.138 -0.452 0.657 -1.130 -0.465 0.639 0.108 -0.555 0.005
C8 1.213 -2.395 -0.286 1.224 -2.394 -0.315 2.012 -0.423 -2.293 0.044
C9 2.244 -2.879 -1.202 2.203 -2.842 -1.195 -2.904 3.961 0.632 0.135
C10 2.611 -2.020 -2.251 2.629 -2.025 -2.237 1.410 -1.316 -0.090 0.015
C11 2.111 -0.739 -2.425 2.070 -0.760 -2.393 -2.481 -2.561 4.422 0.149
C12 1.127 -0.324 -1.510 1.090 -0.317 -1.513 -0.456 0.582 -0.256 0.011
H13 -2.461 3.888 1.138 -2.466 3.909 1.164 0.237 0.761 0.816 0.018
H14 -2.647 3.812 -0.605 -2.652 3.794 -0.600 -0.205 0.187 -0.298 -0.002
H15 -3.540 2.710 0.483 -3.562 2.698 0.463 -0.560 -0.356 -0.138 0.010
H16 -1.276 2.181 2.246 -1.271 2.191 2.253 0.005 0.441 0.343 0.003
H17 -2.313 0.927 1.537 -2.322 0.950 1.550 0.127 0.349 -0.095 0.003
H18 0.721 1.108 1.106 0.718 1.107 1.114 -0.245 -0.214 0.200 0.001
H19 0.692 -1.063 2.350 0.706 -1.063 2.318 -0.594 0.377 -0.393 0.002
H20 -1.041 -0.951 2.534 -1.098 -0.951 2.550 -2.496 -0.586 1.541 0.083
H21 -1.438 -0.801 0.130 -1.429 -0.829 0.095 0.055 -0.136 -0.203 0.006
H22 0.877 -3.047 0.469 0.893 -3.028 0.497 -0.374 -0.561 0.931 0.005
H23 2.622 -3.822 -1.066 2.633 -3.825 -1.067 0.989 -1.984 0.098 0.008
H24 3.398 -2.375 -2.926 3.390 -2.371 -2.921 -0.351 0.134 0.132 0.002
H25 2.366 -0.142 -3.169 2.398 -0.120 -3.200 1.298 2.422 -3.199 0.097
H26 0.648 0.664 -1.652 0.654 0.668 -1.627 0.367 -0.596 0.216 0.003

Sum of the work: 0.759 eV. Energy above the relaxed shape: 0.747 eV

## CO[C@H]1CC[C@H]1C(N)=O

atom x y z x0 y0 z0 Fx Fy Fz work
C1 -1.759 -0.625 -1.811 -1.759 -0.625 -1.811 -0.038 0.018 0.051 0.000
O2 -1.156 -0.695 -0.534 -1.156 -0.695 -0.534 -0.324 -0.216 -0.130 0.000
C3 0.210 -0.374 -0.592 0.210 -0.374 -0.592 -2.134 -1.002 -0.388 0.000
C4 0.655 1.076 -0.850 0.655 1.076 -0.850 -1.906 -0.554 -2.826 0.000
C5 1.740 0.573 -0.073 1.817 0.809 0.136 3.664 7.911 7.074 1.814
C6 0.993 -0.347 0.737 0.993 -0.347 0.737 -1.196 -2.941 -0.314 0.000
C7 0.234 0.090 1.985 0.234 0.090 1.985 0.286 0.621 0.065 0.000
N8 -0.901 -0.614 2.246 -0.901 -0.614 2.246 0.138 -0.043 -0.133 0.000
O9 0.673 0.938 2.737 0.673 0.938 2.737 0.006 -0.014 -0.037 0.000
H10 -2.798 -0.919 -1.696 -2.798 -0.919 -1.696 0.005 -0.001 -0.011 0.000
H11 -1.265 -1.303 -2.512 -1.265 -1.303 -2.512 -0.002 -0.015 -0.014 0.000
H12 -1.714 0.391 -2.210 -1.714 0.391 -2.210 0.013 0.000 -0.005 0.000
H13 0.714 -1.052 -1.291 0.714 -1.052 -1.291 -0.004 0.034 0.011 0.000
H14 -0.063 1.771 -0.416 -0.063 1.771 -0.416 0.439 0.036 0.385 0.000
H15 0.892 1.372 -1.870 0.892 1.372 -1.870 -0.263 -0.055 -0.107 0.000
H16 2.708 0.448 -0.371 2.708 0.448 -0.371 2.043 -1.085 -1.425 0.000
H17 2.075 1.599 0.834 2.075 1.599 0.834 -0.519 -2.513 -2.214 0.000
H18 1.519 -1.267 0.992 1.519 -1.267 0.992 -0.232 -0.174 0.040 0.000
H19 -1.386 -1.019 1.463 -1.386 -1.019 1.463 -0.009 -0.019 -0.030 0.000
H20 -1.449 -0.281 3.020 -1.449 -0.281 3.020 0.034 0.012 0.007 0.000

Sum of the work: 1.814 eV. Energy above the relaxed shape: 2.239 eV